**Calculated electron affinities of radicals (gas phase, 298.15 K, from a machine-learned potential, ±0.02 eV)**

radical: anion, electron affinity (eV)
N#C[CH]OC(=O)NCO: N#C[CH-]OC(=O)NCO, 1.771
N#CCOC(=O)[N]CO: N#CCOC(=O)[N-]CO, 3.525
N#CCOC(=O)NC[O]: N#CCOC(=O)NC[O-], 2.823
[CH2]C(=O)CC1COOC1: [CH2-]C(=O)CC1COOC1, 2.172
CC(=O)[CH]C1COOC1: CC(=O)[CH-]C1COOC1, 2.130
C#CC1=C(F)C=N[N]1: C#Cc1[n-]ncc1F, 3.389
[O]c1coc(Cl)n1: [O-]c1coc(Cl)n1, 2.392
COC(=O)O[CH]S(C)=O: COC(=O)O[CH-]S(C)=O, 1.952
[CH2]S(=O)COC(=O)OC: [CH2-]S(=O)COC(=O)OC, 2.107